Conformers (computed, gas phase, atoms numbered as in the SMILES, hydrogens last, from a machine-learned potential, ±0.4 kJ/mol):

**CC[C@H]1C[C@H]2CCCC[C@H](C(F)F)[C@@H]2[C@@H](F)C1**

| conformer | shape | energy above the lowest (kJ/mol) |
| --- | --- | --- |
| 1 | C1-C2-C3-C4 175°; C9-C10-C11-F12 59°; C2 on C3 equatorial; C6 on C5 equatorial; C10 on C14 equatorial; F16 on C15 equatorial | 0.0 |
| 2 | C1-C2-C3-C4 63°; C9-C10-C11-F12 168°; C2 on C3 equatorial; C6 on C5 equatorial; C10 on C14 equatorial; F16 on C15 equatorial | 1.2 |
| 3 | C1-C2-C3-C4 -61°; C9-C10-C11-F12 -74°; C2 on C3 equatorial; C6 on C5 equatorial; C10 on C14 equatorial; F16 on C15 equatorial | 3.7 |
| 4 | C1-C2-C3-C4 175°; C9-C10-C11-F12 -81°; C2 on C3 equatorial; C6 on C5 equatorial; C10 on C14 equatorial; F16 on C15 equatorial | 6.0 |
| 5 | C1-C2-C3-C4 63°; C9-C10-C11-F12 -81°; C2 on C3 equatorial; C6 on C5 equatorial; C10 on C14 equatorial; F16 on C15 equatorial | 6.2 |

**CC[C@H]1C[C@H]2CCCC[C@@H](C(F)F)[C@@H]2[C@H](F)C1**

| conformer | shape | energy above the lowest (kJ/mol) |
| --- | --- | --- |
| 1 | C1-C2-C3-C4 64°; C9-C10-C11-F12 62°; C2 on C3 equatorial; C6 on C5 equatorial; C10 on C14 equatorial; F16 on C15 axial | 0.0 |
| 2 | C1-C2-C3-C4 175°; C9-C10-C11-F12 62°; C2 on C3 equatorial; C6 on C5 equatorial; C10 on C14 equatorial; F16 on C15 axial | 0.1 |
| 3 | C1-C2-C3-C4 -61°; C9-C10-C11-F12 62°; C2 on C3 equatorial; C6 on C5 equatorial; C10 on C14 equatorial; F16 on C15 axial | 3.5 |
| 4 | C1-C2-C3-C4 -62°; C9-C10-C11-F12 -62°; C2 on C3 equatorial; C6 on C5 equatorial; C10 on C14 equatorial; F16 on C15 axial | 5.2 |
| 5 | C1-C2-C3-C4 -61°; C9-C10-C11-F12 -51°; C2 on C3 equatorial; C6 on C5 equatorial; C10 on C14 equatorial; F16 on C15 axial | 9.5 |